## Calculated electron affinities of radicals (gas phase, 298.15 K, ±1.9 kJ/mol)

radical             anion                electron affinity (kJ/mol)
[C]#CCc1ccc[nH]1    [C-]#CCc1ccc[nH]1    324.2
C#CCC1=CC=C[N]1     C#CCc1ccc[n-]1       213.9
[C]#Cc1ccc(C)[nH]1  [C-]#Cc1ccc(C)[nH]1  255.2
[C]#Cc1ccc(F)[nH]1  [C-]#Cc1ccc(F)[nH]1  275.0
C#CC1=CC=C(F)[N]1   C#Cc1ccc(F)[n-]1     243.6